Calculated deprotonation enthalpy by substituent (isolated molecules, 298.15 K, machine-learned potential, ±0.02 eV)

substituent       molecule                  product                      deprotonation enthalpy (eV)
cyano             N#CC1CC(=O)NC1=O          N#C[C-]1CC(=O)NC1=O          14.264
carbamoyl         NC(=O)C1CC(=O)NC1=O       NC(=O)[C-]1CC(=O)NC1=O       14.516
phenyl            O=C1CC(c2ccccc2)C(=O)N1   O=C1C[C-](c2ccccc2)C(=O)N1   14.760
vinyl             C=CC1CC(=O)NC1=O          C=C[C-]1CC(=O)NC1=O          14.854
difluoromethyl    O=C1CC(C(F)F)C(=O)N1      O=C1C[C-](C(F)F)C(=O)N1      14.875
propynyl          CC#CC1CC(=O)NC1=O         CC#C[C-]1CC(=O)NC1=O         14.955
trifluoromethoxy  O=C1CC(OC(F)(F)F)C(=O)N1  O=C1C[C-](OC(F)(F)F)C(=O)N1  15.074
mercapto          O=C1CC(S)C(=O)N1          O=C1C[C-](S)C(=O)N1          15.091
fluoromethyl      O=C1CC(CF)C(=O)N1         O=C1C[C-](CF)C(=O)N1         15.125
chloro            O=C1CC(Cl)C(=O)N1         O=C1C[C-](Cl)C(=O)N1         15.181
aminomethyl       NCC1CC(=O)NC1=O           NC[C-]1CC(=O)NC1=O           15.501
tert-butyl        CC(C)(C)C1CC(=O)NC1=O     CC(C)(C)[C-]1CC(=O)NC1=O     15.535